Conformers of O=C[C@@H](/C=C\c1ccccc1)c1ccc(Cl)cc1 (calculated, isolated molecules, atoms numbered as in the SMILES, hydrogens last, from a machine-learned potential, ±0.004 eV)

conformer: shape | relative energy (eV)
- 1: O1-C2-C3-C4 -8°; C2-C3-C4-C5 -137°; C4-C5-C6-C7 139°; C2-C3-C12-C13 -75° | 0.000
- 2: O1-C2-C3-C4 3°; C2-C3-C4-C5 -108°; C4-C5-C6-C7 -133°; C2-C3-C12-C13 -58° | 0.023
- 3: O1-C2-C3-C4 -6°; C2-C3-C4-C5 -166°; C4-C5-C6-C7 65°; C2-C3-C12-C13 125° | 0.031
- 4: O1-C2-C3-C4 -111°; C2-C3-C4-C5 -122°; C4-C5-C6-C7 -47°; C2-C3-C12-C13 114° | 0.049
- 5: O1-C2-C3-C4 -9°; C2-C3-C4-C5 -146°; C4-C5-C6-C7 89°; C2-C3-C12-C13 121° | 0.049